Calculated bond dissociation enthalpies (isolated molecules, 298.15 K, ±0.6 kcal/mol)

CC(C)(C)c1cccc(S(=O)(=O)NCS)c1

bond  radicals formed                           bond dissociation enthalpy (kcal/mol)
C-H   CC(C)(C)c1cc[c]c(S(=O)(=O)NCS)c1 + [H]    114.7
C-H   CC(C)(C)c1c[c]cc(S(=O)(=O)NCS)c1 + [H]    112.8
C-H   CC(C)(C)c1[c]c(S(=O)(=O)NCS)ccc1 + [H]    112.8
C-H   CC(C)(C)c1[c]ccc(S(=O)(=O)NCS)c1 + [H]    111.8
C-H   [CH2]C(C)(C)c1cccc(S(=O)(=O)NCS)c1 + [H]  102.7
N-H   CC(C)(C)c1cccc(S(=O)(=O)[N]CS)c1 + [H]    102.1
C-C   C[C](C)C + O=S(=O)(NCS)c1c[c]ccc1         99.2
C-H   CC(C)(C)c1cccc(S(=O)(=O)N[CH]S)c1 + [H]   92.0
S-H   CC(C)(C)c1cccc(S(=O)(=O)NC[S])c1 + [H]    87.7
C-S   CC(C)(C)c1c[c]ccc1 + O=[S](=O)NCS         86.2
C-N   CC(C)(C)c1cccc(S([NH])(=O)=O)c1 + [CH2]S  82.7
C-C   [CH3] + C[C](C)c1cccc(S(=O)(=O)NCS)c1     76.0
N-S   CC(C)(C)c1cccc([S](=O)=O)c1 + [NH]CS      72.7
C-S   [CH2]NS(=O)(=O)c1cccc(C(C)(C)C)c1 + [SH]  69.5

CP(C)C(Br)Cc1ccncc1

bond  radicals formed                bond dissociation enthalpy (kcal/mol)
C-H   CP(C)C(Br)Cc1[c]cncc1 + [H]    113.0
C-H   CP(C)C(Br)Cc1c[c]ncc1 + [H]    107.5
C-C   [CH2]C(Br)P(C)C + [c]1ccncc1   100.4
C-H   [CH2]P(C)C(Br)Cc1ccncc1 + [H]  98.5
C-H   CP(C)[C](Br)Cc1ccncc1 + [H]    93.6
C-H   CP(C)C(Br)[CH]c1ccncc1 + [H]   88.6
C-P   [CH3] + C[P]C(Br)Cc1ccncc1     74.8
C-C   CP(C)[CH]Br + [CH2]c1ccncc1    74.1
C-P   C[P]C + Br[CH]Cc1ccncc1        72.7
C-Br  CP(C)[CH]Cc1ccncc1 + [Br]      67.2